**Tautomeric equilibria, computed (gas phase, 298.15 K, ±0.018 to 0.04 eV)**

tautomer A	tautomer B	ΔH (A to B) (eV)	ΔG (A to B) (eV)	B at equilibrium (%)
CC(=O)Cc1cncs1	CC(O)=Cc1cncs1	0.243	0.278	<1
CC(=O)Cc1cncs1	C=C(O)Cc1cncs1	0.476	0.507	<1
COC(CBr)=NCC(=O)O	COC(CBr)=NC=C(O)O	0.740	0.738	<1
CC1(F)C(S(N)(=O)=O)C1(NC(=O)c1cnns1)C(F)(F)F	CC1(F)C(S(N)(=O)=O)C1(N=C(O)c1cnns1)C(F)(F)F	0.693	0.659	<1
CC(=O)CC1(C)OCCO1	C=C(O)CC1(C)OCCO1	0.387	0.426	<1
CC(=O)CC1(C)OCCO1	CC(O)=CC1(C)OCCO1	0.268	0.291	<1
C#Cc1ccc(C(C)=O)[nH]1	C#CC1=NC(C(C)=O)C=C1	1.017	1.022	<1
C#Cc1ccc(C(C)=O)[nH]1	C#CC1=NC(C(=C)O)=CC1	1.319	1.349	<1
C#Cc1ccc(C(C)=O)[nH]1	C#CC1=NC(C(C)=O)=CC1	0.904	0.903	<1
C#Cc1ccc(C(C)=O)[nH]1	C#Cc1ccc(C(=C)O)[nH]1	0.643	0.668	<1
CC(=O)OCOC(=O)C(O)C(N)=O	CC(=O)OCOC(=O)C(O)C(=N)O	0.638	0.605	<1
CC(=O)OCOC(=O)C(O)C(N)=O	C=C(O)OCOC(=O)C(=O)C(N)O	2.003	2.035	<1
CC(=O)OCOC(=O)C(O)C(N)=O	C=C(O)OCOC(=O)C(O)C(=N)O	1.752	1.760	<1
CC(=O)OCOC(=O)C(O)C(N)=O	C=C(O)OCOC(=O)C(O)=C(N)O	1.598	1.592	<1
COC(=O)c1cccc(C(=O)NCC(C)(C)C)c1	COC(=O)c1cccc(C(O)=NCC(C)(C)C)c1	0.587	0.580	<1
CC(=O)OC1CCCC(N(C)C)O1	C=C(O)OC1CCCC(N(C)C)O1	1.091	1.134	<1
CN(C)CC(O)=CC(F)(F)F	CN(C)C=C(O)CC(F)(F)F	-0.075	-0.102	98
CN(C)CC(O)=CC(F)(F)F	CN(C)CC(=O)CC(F)(F)F	-0.268	-0.290	>99
CC(=O)Nc1ccc(OC(C)=O)cn1	C=C(O)Nc1ccc(OC(=C)O)cn1	2.105	2.167	<1
CC(=O)Nc1ccc(OC(C)=O)cn1	C=C(O)Oc1ccc(=NC(C)=O)[nH]c1	1.470	1.517	<1
CC(=O)Nc1ccc(OC(C)=O)cn1	CC(=O)Oc1ccc(N=C(C)O)nc1	0.269	0.310	<1
CC(=O)Nc1ccc(OC(C)=O)cn1	C=C(O)N=c1ccc(OC(C)=O)c[nH]1	1.565	1.608	<1
C=CCN(C)C(=O)CCO	C=CCN(C)C(O)=CCO	0.995	1.026	<1
CC(=O)CC(=O)Nc1cccc(F)c1	CC(O)=CC(=O)Nc1cccc(F)c1	-0.027	0.011	40
CC(=O)CC(=O)Nc1cccc(F)c1	CC(=O)CC(O)=Nc1cccc(F)c1	0.540	0.531	<1
CC(=O)CC(=O)Nc1cccc(F)c1	CC(=O)C=C(O)Nc1cccc(F)c1	0.259	0.277	<1
CC(=O)CC(=O)Nc1cccc(F)c1	C=C(O)C=C(O)Nc1cccc(F)c1	1.265	1.285	<1